# Computed conformers (isolated molecules, atoms numbered as in the SMILES, hydrogens last, from a machine-learned potential, ±0.004 eV)

## CC(C)(COC(F)(F)F)n1cnnn1

conformer: shape | ΔE (eV)
1: C1-C2-C4-O5 -56°; C2-C4-O5-C6 -174°; C4-O5-C6-F7 -179°; C1-C2-N10-C11 6° | 0.000
2: C1-C2-C4-O5 -60°; C2-C4-O5-C6 -175°; C4-O5-C6-F7 -179°; C1-C2-N10-C11 1° | 0.023
3: C1-C2-C4-O5 65°; C2-C4-O5-C6 -166°; C4-O5-C6-F7 -57°; C1-C2-N10-C11 -119° | 0.024
4: C1-C2-C4-O5 176°; C2-C4-O5-C6 -178°; C4-O5-C6-F7 179°; C1-C2-N10-C11 120° | 0.042

## CN(/C=C\C=O)Cc1ccncc1

1: C1-N2-C3-C4 17°; C3-C4-C5-O6 10°; C1-N2-C7-C8 -78°; N2-C7-C8-C9 -12° | 0.000
2: C1-N2-C3-C4 -175°; C3-C4-C5-O6 14°; C1-N2-C7-C8 -110°; N2-C7-C8-C9 -144° | 0.045
3: C1-N2-C3-C4 -1°; C3-C4-C5-O6 178°; C1-N2-C7-C8 68°; N2-C7-C8-C9 36° | 0.064
4: C1-N2-C3-C4 168°; C3-C4-C5-O6 176°; C1-N2-C7-C8 -83°; N2-C7-C8-C9 168° | 0.080

## NC(=O)c1c(/C=N\O)ccc(F)c1F

1: H15-N1-C2-O3 10°; N1-C2-C4-C5 -130°; C4-C5-C6-N7 143°; C6-N7-O8-H18 -176° | 0.000
2: H15-N1-C2-O3 10°; N1-C2-C4-C5 -145°; C4-C5-C6-N7 -146°; C6-N7-O8-H18 175° | 0.004